# Reaction enthalpies from bond strengths, calculated (isolated molecules, 298.15 K, bond dissociation enthalpies in kJ/mol, ±2 kJ/mol)

CCc1cc(N(C)C)on1 + hydrogen, [H][H] -> CN(C)c1ccno1 + ethane, CC
Broken: C-C in CCc1cc(N(C)C)on1 450, H-H in hydrogen, [H][H] 435
Formed: C-H in CN(C)c1ccno1 484, C-H in ethane, CC 423
ΔH = 885 - 907 = -22 kJ/mol

COC(=O)C(Cl)Cl + hydrogen fluoride, F -> COC(=O)C(F)Cl + hydrogen chloride, Cl
Broken: C-Cl in COC(=O)C(Cl)Cl 293, F-H in hydrogen fluoride, F 570
Formed: C-F in COC(=O)C(F)Cl 424, Cl-H in hydrogen chloride, Cl 431
ΔH = 863 - 855 = 8 kJ/mol

CN(C=O)CCCO + hydrogen bromide, Br -> OCBr + CCN(C)C=O
Broken: C-C in CN(C=O)CCCO 383, Br-H in hydrogen bromide, Br 365
Formed: C-Br in OCBr 287, C-H in CCN(C)C=O 427
ΔH = 748 - 714 = 34 kJ/mol

CN(C)CNC(=O)C(N)[N+](=O)[O-] + ammonia, N -> N[N+](=O)[O-] + CN(C)CNC(=O)CN
Broken: N-C in CN(C)CNC(=O)C(N)[N+](=O)[O-] 189, N-H in ammonia, N 449
Formed: N-N in N[N+](=O)[O-] 215, C-H in CN(C)CNC(=O)CN 349
ΔH = 638 - 564 = 74 kJ/mol

C=C(C)C(O)C(=O)Cc1ccc(Cl)cc1 + hydrogen chloride, Cl -> chloromethane, CCl + C=CC(O)C(=O)Cc1ccc(Cl)cc1
Broken: C-C in C=C(C)C(O)C(=O)Cc1ccc(Cl)cc1 428, Cl-H in hydrogen chloride, Cl 431
Formed: C-Cl in chloromethane, CCl 350, C-H in C=CC(O)C(=O)Cc1ccc(Cl)cc1 457
ΔH = 859 - 807 = 52 kJ/mol

Clc1cccc(Br)c1 + bromine, BrBr -> Clc1cccc(Br)c1Br + hydrogen bromide, Br
Broken: C-H in Clc1cccc(Br)c1 485, Br-Br in bromine, BrBr 192
Formed: C-Br in Clc1cccc(Br)c1Br 338, H-Br in hydrogen bromide, Br 365
ΔH = 677 - 703 = -26 kJ/mol

O=C(NCCc1ccccc1)NCC1CC1 + bromine, BrBr -> BrCc1ccccc1 + O=C(NCBr)NCC1CC1
Broken: C-C in O=C(NCCc1ccccc1)NCC1CC1 303, Br-Br in bromine, BrBr 192
Formed: C-Br in BrCc1ccccc1 245, C-Br in O=C(NCBr)NCC1CC1 277
ΔH = 495 - 522 = -27 kJ/mol